**Computed isomers (isolated molecules, 298.15 K)**

C12H16N2OSSi (±0.7 kcal/mol)

| isomer | enthalpy above the lowest of these (kcal/mol) |
| --- | --- |
| C[Si](C)(C)c1ncccc1SCc1ccon1 | 17.0 |
| C[Si](C)(C)[C@](O)(c1ccccc1)c1csnn1 | 0.0 |

C12H11F3O3 (±0.3 kcal/mol)

| isomer | enthalpy above the lowest of these (kcal/mol) |
| --- | --- |
| O=C(/C=C\[C@H](O)Cc1ccccc1)OC(F)(F)F | 0.9 |
| O=C(/C=C/[C@H](O)Cc1ccccc1)OC(F)(F)F | 0.0 |